Bonds broken and formed, computed (isolated molecules, 298.15 K, bond dissociation enthalpies in kcal/mol, ±0.5 kcal/mol)

Sc1ccc(-c2ccc(Cl)cc2)s1 + hydrogen, [H][H] → chlorobenzene, Clc1ccccc1 + 2-mercaptothiophene, Sc1cccs1: ΔH -3.0 kcal/mol
  broken: C-C in Sc1ccc(-c2ccc(Cl)cc2)s1 123.2, H-H in hydrogen, [H][H] 104.1
  formed: C-H in chlorobenzene, Clc1ccccc1 113.4, C-H in 2-mercaptothiophene, Sc1cccs1 116.9

C#CCCCOOC + ammonia, N → COOCCN + propyne, C#CC: ΔH 8.6 kcal/mol
  broken: C-C in C#CCCCOOC 80.3, N-H in ammonia, N 107.2
  formed: C-N in COOCCN 87.4, C-H in propyne, C#CC 91.5

CCC(CC=O)CCCl + chloromethane, CCl → methane, C + CCC(CCCl)C(Cl)C=O: ΔH -3.3 kcal/mol
  broken: H-C in CCC(CC=O)CCCl 89.6, C-Cl in chloromethane, CCl 83.6
  formed: H-C in methane, C 104.7, C-Cl in CCC(CCCl)C(Cl)C=O 71.8

CCOCc1nc(CN)nc2nnsc12 + methane, C → methylamine, CN + CCOCc1nc(C)nc2nnsc12: ΔH 4.5 kcal/mol
  broken: N-C in CCOCc1nc(CN)nc2nnsc12 76.5, C-H in methane, C 104.7
  formed: N-C in methylamine, CN 84.2, C-H in CCOCc1nc(C)nc2nnsc12 92.5